## Computed enthalpies of isomers (gas phase, 298.15 K)

### C10H9F3O2 (±0.03 eV)

isomer,relative enthalpy (eV)
CC(=O)COc1cccc(C(F)(F)F)c1,0.897
CC(=O)c1cccc(OCC(F)(F)F)c1,0.771
COc1cc(C(C)=O)cc(C(F)(F)F)c1,0.756
CC(=O)Cc1cccc(OC(F)(F)F)c1,0.518
CC(=O)Oc1cccc(CC(F)(F)F)c1,0.000

### C14H29NSi (±0.03 eV)

isomer,relative enthalpy (eV)
CN[C@]1(C(C)C)C[C@H]2CC[C@H]([Si](C)(C)C)[C@H]21,0.305
CN(C1CCCC1)[C@H]1CCC[C@@H]1[Si](C)(C)C,0.000

### C17H28FNO2S2Si (±0.015 eV)

isomer,relative enthalpy (eV)
C[Si](C)(C)c1ncsc1CO[C@H]1CC[C@]2(F)CCSCC[C@@H]2OC1,0.092
C[Si](C)(C)c1ncsc1CO[C@H]1CC[C@]2(F)CCSCC[C@H]2OC1,0.082
C[Si](C)(C)c1ncsc1CO[C@H]1CC[C@@]2(F)CCSCC[C@@H]2OC1,0.027
C[Si](C)(C)c1ncsc1CO[C@H]1CC[C@@]2(F)CCSCC[C@H]2OC1,0.000

### C15H15F (±0.03 eV)

isomer,relative enthalpy (eV)
C#C[C@H](C=C)C[C@@H](C=C)c1ccc(F)cc1,3.204
Fc1ccc(/C=C/C=C/C=C/C2CC2)cc1,2.348
C=C(C)/C=C/C=C/C=C/c1ccc(F)cc1,1.749
Cc1ccc([C@H](CF)c2ccccc2)cc1,0.141
FCCc1cccc(Cc2ccccc2)c1,0.131
CC[C@H](c1ccccc1)c1ccc(F)cc1,0.124
Fc1cccc(CCCc2ccccc2)c1,0.086
Cc1ccc(CCc2ccc(F)cc2)cc1,0.000

### C7H13NO (±0.008 eV)

isomer,relative enthalpy (eV)
C/C=C\C(=O)CN(C)C,0.090
C/C=C/C(=O)CN(C)C,0.000

### C10H15BN4O4S (±0.013 eV)

isomer,relative enthalpy (eV)
CC(=O)Cc1ncc(C(=O)N[C@H]2NCS[C@H]2B(O)O)[nH]1,0.100
CC(=O)Cc1ncc(C(=O)N[C@H]2NCS[C@@H]2B(O)O)[nH]1,0.000

### C11H13N (±0.02 eV)

isomer,relative enthalpy (eV)
CC/C=C/C=C/c1ccncc1,0.082
N/C=C\C=C\Cc1ccccc1,0.000

### C10H13NSi (±0.02 eV)

isomer,relative enthalpy (eV)
Cc1ccc(C[SiH2]CC#N)cc1,0.714
C[Si](C)(CC#N)c1ccccc1,0.000